**Computed enthalpies of homolysis (gas phase, 298.15 K, some bonds left out, machine-learned potential, ±0.6 kcal/mol)**

CN(CS(C)(=O)=O)C(=O)CC(N)=O

bond: radicals formed | enthalpy of homolysis (kcal/mol)
C-N: [CH3] + CS(=O)(=O)C[N]C(=O)CC(N)=O | 93.5
C-N: C[N]C(=O)CC(N)=O + [CH2]S(C)(=O)=O | 94.6
C-S: [CH2]N(C)C(=O)CC(N)=O + C[S](=O)=O | 65.1
C-S: CN(C[S](=O)=O)C(=O)CC(N)=O + [CH3] | 71.6
C-N: C[N]CS(C)(=O)=O + NC(=O)C[C]=O | 94.3
C-C: CN([C]=O)CS(C)(=O)=O + [CH2]C(N)=O | 85.7
C-C: [CH2]C(=O)N(C)CS(C)(=O)=O + N[C]=O | 85.4
C-N: CN(CS(C)(=O)=O)C(=O)C[C]=O + [NH2] | 101.9
C-H: [CH2]N(CS(C)(=O)=O)C(=O)CC(N)=O + [H] | 95.0
C-H: CN([CH]S(C)(=O)=O)C(=O)CC(N)=O + [H] | 96.5
C-H: [CH2]S(=O)(=O)CN(C)C(=O)CC(N)=O + [H] | 104.5
C-H: CN(CS(C)(=O)=O)C(=O)[CH]C(N)=O + [H] | 96.3
N-H: CN(CS(C)(=O)=O)C(=O)CC([NH])=O + [H] | 114.7

COC(CCc1ccccc1)(OC)S(C)=O

C-O: C[O] + CO[C](CCc1ccccc1)S(C)=O | 86.1
C-C: CO[C](OC)S(C)=O + [CH2]Cc1ccccc1 | 86.4
C-C: [CH2]C(OC)(OC)S(C)=O + [CH2]c1ccccc1 | 76.7
C-C: [CH2]CC(OC)(OC)S(C)=O + [c]1ccccc1 | 103.0
C-S: CO[C](CCc1ccccc1)OC + C[S]=O | 47.8
C-S: COC(CCc1ccccc1)(OC)[S]=O + [CH3] | 53.3
C-H: [CH2]OC(CCc1ccccc1)(OC)S(C)=O + [H] | 96.9
C-H: COC([CH]Cc1ccccc1)(OC)S(C)=O + [H] | 97.9
C-H: COC(C[CH]c1ccccc1)(OC)S(C)=O + [H] | 90.5
C-H: COC(CCc1[c]cccc1)(OC)S(C)=O + [H] | 112.4
C-H: COC(CCc1c[c]ccc1)(OC)S(C)=O + [H] | 112.5
C-H: COC(CCc1cc[c]cc1)(OC)S(C)=O + [H] | 112.9
C-H: [CH2]S(=O)C(CCc1ccccc1)(OC)OC + [H] | 100.1

O=CC(O)CC(=O)COc1ccccc1

C-C: [CH]=O + O=C(C[CH]O)COc1ccccc1 | 79.0
C-O: O=C[CH]CC(=O)COc1ccccc1 + [OH] | 87.9
C-C: O=C[CH]O + [CH2]C(=O)COc1ccccc1 | 64.4
C-C: [CH2]C(O)C=O + O=[C]COc1ccccc1 | 85.8
C-C: O=[C]CC(O)C=O + [CH2]Oc1ccccc1 | 81.5
C-O: [CH2]C(=O)CC(O)C=O + [O]c1ccccc1 | 58.9
C-O: [O]CC(=O)CC(O)C=O + [c]1ccccc1 | 101.2
C-H: O=[C]C(O)CC(=O)COc1ccccc1 + [H] | 90.2
C-H: O=C[C](O)CC(=O)COc1ccccc1 + [H] | 78.4
O-H: [O]C(C=O)CC(=O)COc1ccccc1 + [H] | 108.0
C-H: O=CC(O)[CH]C(=O)COc1ccccc1 + [H] | 91.7
C-H: O=CC(O)CC(=O)[CH]Oc1ccccc1 + [H] | 84.8
C-H: O=CC(O)CC(=O)COc1[c]cccc1 + [H] | 114.3
C-H: O=CC(O)CC(=O)COc1c[c]ccc1 + [H] | 112.9
C-H: O=CC(O)CC(=O)COc1cc[c]cc1 + [H] | 113.9